**Bond dissociation enthalpy by substituent (calculated, isolated molecules, 298.15 K, ±0.5 kcal/mol)**

| substituent | molecule | product | bond dissociation enthalpy (kcal/mol) |
| --- | --- | --- | --- |
| dimethylamino | CN(C)Cc1cccc(Br)c1 | CN(C)Cc1c[c]cc(Br)c1 + [H] | 112.5 |
| 2-hydroxyethyl | OCCCc1cccc(Br)c1 | OCCCc1c[c]cc(Br)c1 + [H] | 112.5 |
| methoxymethyl | COCCc1cccc(Br)c1 | COCCc1c[c]cc(Br)c1 + [H] | 112.6 |
| ethyl | CCCc1cccc(Br)c1 | CCCc1c[c]cc(Br)c1 + [H] | 112.6 |
| H | Cc1cccc(Br)c1 | Cc1c[c]cc(Br)c1 + [H] | 112.6 |
| aminomethyl | NCCc1cccc(Br)c1 | NCCc1c[c]cc(Br)c1 + [H] | 112.6 |
| hydroxy | OCc1cccc(Br)c1 | OCc1c[c]cc(Br)c1 + [H] | 112.7 |
| carboxymethyl | O=C(O)CCc1cccc(Br)c1 | O=C(O)CCc1c[c]cc(Br)c1 + [H] | 112.7 |
| propargyl | C#CCCc1cccc(Br)c1 | C#CCCc1c[c]cc(Br)c1 + [H] | 112.7 |
| 4-(trifluoromethyl)phenyl | FC(F)(F)c1ccc(Cc2cccc(Br)c2)cc1 | FC(F)(F)c1ccc(Cc2c[c]cc(Br)c2)cc1 + [H] | 112.8 |
| acetyl | CC(=O)Cc1cccc(Br)c1 | CC(=O)Cc1c[c]cc(Br)c1 + [H] | 112.8 |
| chloromethyl | ClCCc1cccc(Br)c1 | ClCCc1c[c]cc(Br)c1 + [H] | 112.9 |